## Reaction energies (calculated, isolated molecules, 298.15 K, ±0.04 eV)

reaction	type	heat of reaction (eV)
O=C(Oc1ccccc1)c1ccc2c(c1)CCC2 + water, O -> O=C(O)c1ccc2c(c1)CCC2 + phenol, Oc1ccccc1	hydrolysis of the C(=O)-O bond	-0.080
O=C(Oc1ccccc1)c1ccc2c(c1)CCC2 + nitric acid, O[N+](=O)[O-] -> O=C(Oc1ccccc1)c1cc2c(cc1[N+](=O)[O-])CCC2 + water, O	nitration of the aromatic ring with nitric acid	-1.068
O=C(Oc1ccccc1)c1ccc2c(c1)CCC2 + chlorine, ClCl -> O=C(Oc1ccccc1)c1ccc2c(c1)CC(Cl)C2 + hydrogen chloride, Cl	chlorination of a saturated carbon	-1.323
O=C(Oc1ccccc1)c1ccc2c(c1)CCC2 + chlorine, ClCl -> O=C(Oc1ccccc1)c1ccc2c(c1Cl)CCC2 + hydrogen chloride, Cl	chlorination of the aromatic ring	-1.084